Bond dissociation enthalpies, computed (isolated molecules, 298.15 K, some bonds left out, ±1.9 kJ/mol)

**C=CCCC(=N)O**

bond	radicals formed	bond dissociation enthalpy (kJ/mol)
C-C	[CH2]C=C (allyl radical) + [CH2]C(=N)O	285.7
C-H	C=C[CH]CC(=N)O + [H] (hydrogen atom)	360.5
C-H	C=CC[CH]C(=N)O + [H] (hydrogen atom)	386.6
C-C	[CH2]CC=C + N=[C]O	399.0
N-H	C=CCCC(=[N])O + [H] (hydrogen atom)	412.9
C-C	[CH]=C (vinyl radical) + [CH2]CC(=N)O	418.5
O-H	C=CCCC(=N)[O] + [H] (hydrogen atom)	421.0
C-O	C=CCC[C]=N + [OH] (hydroxyl radical)	448.6
C-H	C=[C]CCC(=N)O + [H] (hydrogen atom)	452.0
C-H	[CH]=CCCC(=N)O + [H] (hydrogen atom)	467.3

**CC(C)(C)C=CCBr**

bond	radicals formed	bond dissociation enthalpy (kJ/mol)
C-Br	[CH2]C=CC(C)(C)C + [Br] (bromine atom)	239.5
C-C	[CH3] (methyl radical) + C[C](C)C=CCBr	301.7
C-H	CC(C)(C)C=C[CH]Br + [H] (hydrogen atom)	360.3
C-C	C[C](C)C (tert-butyl radical) + [CH]=CCBr	415.2
C-C	[CH]=CC(C)(C)C + [CH2]Br	422.6
C-H	[CH2]C(C)(C)C=CCBr + [H] (hydrogen atom)	428.5
C-H	CC(C)(C)C=[C]CBr + [H] (hydrogen atom)	447.3
C-H	CC(C)(C)[C]=CCBr + [H] (hydrogen atom)	454.3

**CC#CCC(=O)Br**

bond	radicals formed	bond dissociation enthalpy (kJ/mol)
C-Br	CC#CC[C]=O + [Br] (bromine atom)	289.3
C-H	CC#C[CH]C(=O)Br + [H] (hydrogen atom)	350.5
C-H	[CH2]C#CCC(=O)Br + [H] (hydrogen atom)	383.6
C-C	[C]#CC + [CH2]C(=O)Br	493.1
C-C	[CH3] (methyl radical) + [C]#CCC(=O)Br	532.0

**COC(=O)c1cccc(C(=O)NCC(N)=O)c1**

bond	radicals formed	bond dissociation enthalpy (kJ/mol)
C-C	[CH2]NC(=O)c1cccc(C(=O)OC)c1 + N[C]=O	342.5
C-H	COC(=O)c1cccc(C(=O)N[CH]C(N)=O)c1 + [H] (hydrogen atom)	354.1
C-O	[CH3] (methyl radical) + NC(=O)CNC(=O)c1cccc(C([O])=O)c1	371.0
C-N	COC(=O)c1cccc(C([NH])=O)c1 + [CH2]C(N)=O	390.4
C-N	COC(=O)c1cccc([C]=O)c1 + [NH]CC(N)=O	403.4
C-H	[CH2]OC(=O)c1cccc(C(=O)NCC(N)=O)c1 + [H] (hydrogen atom)	416.1
C-N	COC(=O)c1cccc(C(=O)NC[C]=O)c1 + [NH2] (amino radical)	424.2
C-O	C[O] (methoxy radical) + NC(=O)CNC(=O)c1cccc([C]=O)c1	424.3
C-C	COC(=O)c1c[c]ccc1 + NC(=O)CN[C]=O	429.9
N-H	COC(=O)c1cccc(C(=O)[N]CC(N)=O)c1 + [H] (hydrogen atom)	450.1
C-C	CO[C]=O + NC(=O)CNC(=O)c1c[c]ccc1	452.2
C-H	COC(=O)c1cc[c]c(C(=O)NCC(N)=O)c1 + [H] (hydrogen atom)	467.0
C-H	COC(=O)c1[c]c(C(=O)NCC(N)=O)ccc1 + [H] (hydrogen atom)	472.6
C-H	COC(=O)c1c[c]cc(C(=O)NCC(N)=O)c1 + [H] (hydrogen atom)	473.9
N-H	COC(=O)c1cccc(C(=O)NCC([NH])=O)c1 + [H] (hydrogen atom)	476.0
C-H	COC(=O)c1[c]ccc(C(=O)NCC(N)=O)c1 + [H] (hydrogen atom)	477.3

**C#CCOC(=O)NCOC**

bond	radicals formed	bond dissociation enthalpy (kJ/mol)
C-O	C#C[CH2] + COCNC([O])=O	313.2
C-O	C#CCOC(=O)N[CH2] + C[O] (methoxy radical)	349.7
C-O	C#CCOC(=O)NC[O] + [CH3] (methyl radical)	354.8
C-H	C#C[CH]OC(=O)NCOC + [H] (hydrogen atom)	364.4
C-H	C#CCOC(=O)N[CH]OC + [H] (hydrogen atom)	400.4
C-H	C#CCOC(=O)NCO[CH2] + [H] (hydrogen atom)	405.6
C-N	C#CCOC([NH])=O + [CH2]OC	407.7
C-O	C#CC[O] + COCN[C]=O	417.0
C-N	C#CCO[C]=O + COC[NH]	431.8
N-H	C#CCOC(=O)[N]COC + [H] (hydrogen atom)	460.0
C-C	[C]#C + [CH2]OC(=O)NCOC	506.1
C-H	[C]#CCOC(=O)NCOC + [H] (hydrogen atom)	558.9

**CSC(=O)C[SiH3]**

bond	radicals formed	bond dissociation enthalpy (kJ/mol)
C-S	C[S] + O=[C]C[SiH3]	313.7
C-S	[CH3] (methyl radical) + O=C([S])C[SiH3]	324.7
C-C	CS[C]=O + [CH2][SiH3]	343.2
C-Si	[CH2]C(=O)SC + [SiH3]	346.6
Si-H	CSC(=O)C[SiH2] + [H] (hydrogen atom)	386.3
C-H	CSC(=O)[CH][SiH3] + [H] (hydrogen atom)	396.8
C-H	[CH2]SC(=O)C[SiH3] + [H] (hydrogen atom)	400.0